**Isomers, computed (gas phase, 298.15 K)**

**C5H10O2 (±0.007 eV)**

isomer	enthalpy above the lowest of these (eV)
CC/C=C/COO	0.000
CC/C=C\COO	0.053

**C7H8O2S (±0.009 eV)**

isomer	enthalpy above the lowest of these (eV)
C#CC(=C)/C=C/S(C)(=O)=O	0.000
C#CC(=C)/C=C\S(C)(=O)=O	0.296

**C9H13F4N3O3 (±0.013 eV)**

isomer	enthalpy above the lowest of these (eV)
C[C@H](NO)O[C@H]1N[C@@](F)(C#N)C[C@H]1COC(F)(F)F	0.000
C[C@H](NO)O[C@@H]1N[C@](F)(C#N)C[C@H]1COC(F)(F)F	0.004
C[C@H](NO)O[C@H]1N[C@@](F)(C#N)C[C@@H]1COC(F)(F)F	0.010
C[C@H](NO)O[C@H]1N[C@](F)(C#N)C[C@H]1COC(F)(F)F	0.079

**C5H6N2O4 (±0.02 eV)**

isomer	enthalpy above the lowest of these (eV)
O=C(O)C[C@H]1NC(=O)NC1=O	0.000
N[C@H]1C(=O)NC(=O)[C@@H]1C(=O)O	0.472
NC(=O)[C@H]1C(=O)NC(=O)[C@@H]1O	0.504
COC(=O)[C@H]1NC(=O)NC1=O	0.705
C[C@H]1C(=O)NC(=O)[C@@H]1[N+](=O)[O-]	3.712

**C8H10BBr (±0.02 eV)**

isomer	enthalpy above the lowest of these (eV)
Cc1ccc(BCBr)cc1	0.000
BrCBCc1ccccc1	0.148

**C14H14N8O (±0.014 eV)**

isomer	enthalpy above the lowest of these (eV)
C[C@](CO)(c1cc(/N=N/c2cnccn2)ccn1)c1ncn[nH]1	0.000
C[C@](CO)(c1cc(/N=N\c2cnccn2)ccn1)c1ncn[nH]1	0.349

**C12H17F3N4O2S (±0.014 eV)**

isomer	enthalpy above the lowest of these (eV)
C[C@](C(N)=O)(c1ncsc1CN)N1CC[C@@H](OC(F)(F)F)C1	0.000
C[C@](C(N)=O)(c1ncsc1CN)N1CC[C@H](OC(F)(F)F)C1	0.041

**C15H19N5O2 (±0.04 eV)**

isomer	enthalpy above the lowest of these (eV)
CC(C)(CC(N)=O)n1ccnc1NC(=O)Nc1ccccc1	0.000
Cc1nc(N)[nH]c1C(=O)c1c(N)ccc(C(C)C)c1C(N)=O	0.024
O=C(Nc1ccccc1)[C@H](O)C[C@@H]1CCCc2[nH]nnc2N1	1.900
CCO[C@](C(=O)C(N)N)(c1cccc(N)c1)c1cccnn1	3.196
CC(=O)c1nc(/C=N/[C@H]2NC[C@@H]3CCCC[C@H]32)nnc1C=O	3.774